# Enthalpies of isomers, computed (gas phase, 298.15 K)

## C17H31N3OS (±4 kJ/mol)

isomer: ΔH relative to the lowest isomer listed (kJ/mol)
- CN([C@@H]1CCN[C@H]2CCCC[C@@H]2C1)[C@@]12CSCO[C@@H]1CCN2: 47
- CCO[C@@]1(C(C)C)C[C@H](N[C@@H]2CNCCCS2)CC[C@@H]1C#N: 0

## C17H19N3O2 (±4 kJ/mol)

- CN(c1ccncc1)[C@@H]1CCCc2cc([N+](=O)[O-])ccc2C1: 370
- C#Cc1cnc(N(CC)c2ccccc2)c(O[C@@H](C)CO)n1: 309
- Cc1cnc(C(C)(C)C)c(OCc2ccc3cnoc3n2)c1: 244
- c1ccc(CO[C@@H]2CC[C@@H]3c4nnccc4OC[C@H]3C2)nc1: 233
- CO[C@@H]1CCN(/C=C\c2cccc3ccncc23)CN1C=O: 181
- Cc1nc(N[C@@H](C)c2cccc3cccc(CCO)c23)no1: 181
- Cc1cc(N(C(=O)C2CC2)C(C)C)c2nccnc2c1C=O: 168
- O=C(C[C@@H]1NC[C@H]2NCO[C@H]2N1)c1ccc2ccccc2c1: 136
- O=C(Oc1ccccc1CCc1cnccn1)[C@@H]1CCCN1: 126
- CCOc1cc2nc(C)n([C@@H](O)c3ccccc3)c2cc1N: 78
- O=C(Nc1cccnc1)[C@@H]1NC[C@H](CCO)c2ccccc21: 77
- CC(=O)N(CCCc1ccccn1)c1cccc(C(N)=O)c1: 0

## C7H10OS2 (±1.9 kJ/mol)

- C#CCCC(=S)OCSC: 197
- CC#CCC(=S)OCSC: 188
- C[S@@](=O)/C=C/C=C/C=C/S: 183
- CC#CCSC(=O)CSC: 133
- C=C[C@@H](S/C=C\S)C(C)=O: 99
- C[S@@](=O)CCc1cccs1: 57
- COCSCc1cccs1: 57
- CSCSCc1ccco1: 49
- OC[C@@H](CS)c1cccs1: 5
- CSC[C@@H](O)c1cccs1: 5
- OC[C@@H](S)Cc1cccs1: 2
- CS[C@@H](O)Cc1cccs1: 0

## C13H7F2N7 (±1.3 kJ/mol)

- N#Cc1c[nH]nc1/N=C(/c1cccc2nnncc12)C(F)F: 14
- N#Cc1c[nH]nc1/N=C(\c1cccc2nnncc12)C(F)F: 0

## C15H13NO (±1.1 kJ/mol)

- NC(=O)/C=C\c1cccc(-c2ccccc2)c1: 15
- NC(=O)/C=C/c1cccc(-c2ccccc2)c1: 0

## C5H7FO (±0.7 kJ/mol)

- F[C@@H]1CO[C@@H]2C[C@H]12: 6
- F[C@@H]1CO[C@H]2C[C@@H]12: 0